**Reaction enthalpies from bond strengths, calculated (gas phase, 298.15 K, bond dissociation enthalpies in kcal/mol, ±0.5 kcal/mol)**

NCOC(=O)O + BrBr → NBr + O=C(O)OCBr: ΔH 17.6 kcal/mol
  broken: N-C in NCOC(=O)O 91.8, Br-Br in BrBr 46.0
  formed: N-Br in NBr 52.1, C-Br in O=C(O)OCBr 68.1